**Geometry of C=CCN(C#N)C(=O)O, C5H6N2O2, calculated (gas phase, Å, at the energy minimum)**

15
C5H6N2O2
C 2.204 1.328 0.364
C 1.110 0.994 -0.315
C 0.690 -0.425 -0.532
N -0.600 -0.715 0.120
C -0.606 -0.981 1.438
N -0.536 -1.221 2.570
C -1.772 -0.494 -0.580
O -1.797 -0.150 -1.732
O -2.844 -0.720 0.186
H 2.484 2.362 0.504
H 2.849 0.574 0.795
H 0.466 1.754 -0.740
H 1.423 -1.116 -0.122
H 0.543 -0.639 -1.587
H -3.613 -0.552 -0.370

Rotational constants (GHz): 2.272, 1.346, 0.923